**Conformers (computed, isolated molecules, atoms numbered as in the SMILES, hydrogens last, ±0.4 kJ/mol)**

**CN(C)[C@@H]1CCC[C@@H](CO)O1**

{"conformer": "1", "shape": "C1-N2-C4-C5 -178°; C7-C8-C9-O10 62°; C8-C9-O10-H28 51°; N2 on C4 axial; C9 on C8 equatorial", "delta_e_kj_per_mol": 0.00}
{"conformer": "2", "shape": "C1-N2-C4-C5 -56°; C7-C8-C9-O10 -63°; C8-C9-O10-H28 -178°; N2 on C4 axial; C9 on C8 equatorial", "delta_e_kj_per_mol": 9.76}
{"conformer": "3", "shape": "C1-N2-C4-C5 179°; C7-C8-C9-O10 -167°; C8-C9-O10-H28 -167°; N2 on C4 axial; C9 on C8 equatorial", "delta_e_kj_per_mol": 11.02}
{"conformer": "4", "shape": "C1-N2-C4-C5 178°; C7-C8-C9-O10 179°; C8-C9-O10-H28 -50°; N2 on C4 axial; C9 on C8 equatorial; hydrogen bond O10-H···O11 2.25 Å", "delta_e_kj_per_mol": 12.07}
{"conformer": "5", "shape": "C1-N2-C4-C5 -55°; C7-C8-C9-O10 51°; C8-C9-O10-H28 166°; N2 on C4 axial; C9 on C8 equatorial", "delta_e_kj_per_mol": 13.98}

**CN(C)[C@@H]1CCC[C@@H](Cc2ccccc2)O1**

{"conformer": "1", "shape": "C1-N2-C4-C5 -170°; C7-C8-C9-C10 -70°; C8-C9-C10-C11 103°; N2 on C4 equatorial; C9 on C8 axial", "delta_e_kj_per_mol": 0.00}
{"conformer": "2", "shape": "C1-N2-C4-C5 -170°; C7-C8-C9-C10 170°; C8-C9-C10-C11 55°; N2 on C4 equatorial; C9 on C8 axial", "delta_e_kj_per_mol": 0.53}
{"conformer": "3", "shape": "C1-N2-C4-C5 -59°; C7-C8-C9-C10 -177°; C8-C9-C10-C11 78°", "delta_e_kj_per_mol": 4.84}
{"conformer": "4", "shape": "C1-N2-C4-C5 -170°; C7-C8-C9-C10 -172°; C8-C9-C10-C11 171°; N2 on C4 equatorial; C9 on C8 axial", "delta_e_kj_per_mol": 5.39}